**Vibrations of O=C(/C=C(/O)[SiH3])Cc1cccs1, C8H10O2SSi (computed, isolated molecules, harmonic)**

Frequencies (harmonic, cm-1): 14, 32, 44, 108, 109, 178, 220, 288, 331, 332, 378, 406, 464, 488, 546, 576, 579, 621, 631, 676, 693, 712, 723, 753, 783, 842, 855, 871, 896, 915, 935, 965, 1006, 1023, 1059, 1094, 1115, 1171, 1213, 1230, 1279, 1308, 1328, 1395, 1423, 1468, 1481, 1578, 1595, 1704, 2098, 2275, 2292, 3053, 3118, 3200, 3206, 3226, 3255, 3763
Zero-point energy: 100.0 kcal/mol
Entropy at 298.15 K (vibrations below 60 cm^-1 counted as 60): 464.2 J/(mol K)
Rotational constants (GHz): 1.452, 0.375, 0.353